Computed reaction energies (gas phase, 298.15 K, ±3 kJ/mol)

reaction	heat of reaction (kJ/mol)
FCC=NCCc1ccccc1 + ClCl → FC(Cl)C=NCCc1ccccc1 + Cl	-128
FCC=NCCc1ccccc1 + O[N+](=O)[O-] → O=[N+]([O-])c1cccc(CCN=CCF)c1 + O	-129
FCC=NCF + ClCl → FCN=CC(F)Cl + Cl	-126
FCC=NCF + C → C=NCF + CCF	18
FCN=CCC(F)(F)F + C → CC(F)(F)F + CC=NCF	-4
FCN=CCC(F)(F)F + ClCl → FCN=CC(Cl)C(F)(F)F + Cl	-98
FCN=CCCc1ccccc1 + ClCl → FCN=CC(Cl)Cc1ccccc1 + Cl	-123
FCN=CCCc1ccccc1 + ClCl → FCN=CCCc1ccccc1Cl + Cl	-126
N#CCC=NCCO → N#CCC=NCC=O + [H][H]	85
N#CCC=NCCO + O → NC(=O)CC=NCCO	-85
N#CCC=NCCl + C → C#N + CCC=NCCl	26
N#CCC=NCCl + C → C=NCCl + CCC#N	22
N#CCC=NCN + [H][H] → N#CCCNCN	-95
N#CCC=NCN + C → CC#N + CC=NCN	-3
N#CCC=NC[N+](=O)[O-] + C → C=NC[N+](=O)[O-] + CCC#N	22
N#CCC=NC[N+](=O)[O-] + O → NC(=O)CC=NC[N+](=O)[O-]	-92
N#CCC=NCc1ccccc1 + C → C#N + CCC=NCc1ccccc1	31
N#CCC=NCc1ccccc1 + [H][H] → N#CCCNCc1ccccc1	-98
N#CCN=CCBr + N → N#CCN=CCN + Br	13
N#CCN=CCBr + ClCl → N#CCN=CC(Cl)Br + Cl	-103
N#CCN=CCC(F)(F)F + C → CCC=NCC#N + FC(F)F	28
N#CCN=CCC(F)(F)F + ClCl → N#CCN=CC(Cl)C(F)(F)F + Cl	-96
N#CCN=CCC(N)=O + O → NC(=O)CC=NCC(N)=O	-94
N#CCN=CCC(N)=O + C → CC(N)=O + CC=NCC#N	8